## Conformers (computed, gas phase, atoms numbered as in the SMILES, hydrogens last, machine-learned potential, ±0.004 eV)

### CC(C)[C@@]12C[C@@H](O)[C@@H]1[C@]1(CO)SCCC[C@H]12

| conformer | shape | ΔE (eV) |
| --- | --- | --- |
| 1 | C1-C2-C4-C5 58°; C5-C6-O7-H27 179°; C8-C9-C10-O11 -74°; C9-C10-O11-H31 -54°; C8 on C9 equatorial; C10 on C9 axial; C4 on C16 equatorial | 0.000 |
| 2 | C1-C2-C4-C5 -65°; C5-C6-O7-H27 54°; C8-C9-C10-O11 -76°; C9-C10-O11-H31 -61° | 0.095 |
| 3 | C1-C2-C4-C5 -167°; C5-C6-O7-H27 -79°; C8-C9-C10-O11 -73°; C9-C10-O11-H31 -53°; C8 on C9 equatorial; C10 on C9 axial; C4 on C16 equatorial | 0.176 |
| 4 | C1-C2-C4-C5 56°; C5-C6-O7-H27 -78°; C8-C9-C10-O11 49°; C9-C10-O11-H31 -67°; C8 on C9 equatorial; C10 on C9 axial; C4 on C16 equatorial | 0.189 |
| 5 | C1-C2-C4-C5 57°; C5-C6-O7-H27 -78°; C8-C9-C10-O11 46°; C9-C10-O11-H31 -68° | 0.220 |

### CC(C)[C@@]12C[C@H](O)[C@@H]1[C@@]1(CO)SCCC[C@H]12

| conformer | shape | ΔE (eV) |
| --- | --- | --- |
| 1 | C1-C2-C4-C5 66°; C5-C6-O7-H27 -104°; C8-C9-C10-O11 63°; C9-C10-O11-H31 50°; hydrogen bond O7-H···O11 1.89 Å | 0.000 |
| 2 | C1-C2-C4-C5 67°; C5-C6-O7-H27 82°; C8-C9-C10-O11 -68°; C9-C10-O11-H31 75°; hydrogen bond O11-H···O7 1.85 Å | 0.059 |
| 3 | C1-C2-C4-C5 57°; C5-C6-O7-H27 -159°; C8-C9-C10-O11 47°; C9-C10-O11-H31 60°; hydrogen bond O7-H···O11 2.26 Å | 0.109 |
| 4 | C1-C2-C4-C5 67°; C5-C6-O7-H27 78°; C8-C9-C10-O11 62°; C9-C10-O11-H31 -75°; hydrogen bond O11-H···O7 1.96 Å | 0.133 |
| 5 | C1-C2-C4-C5 -59°; C5-C6-O7-H27 -67°; C8-C9-C10-O11 -72°; C9-C10-O11-H31 176°; C8 on C9 axial; C10 on C9 axial; C4 on C16 axial; hydrogen bond O7-H···O11 1.83 Å | 0.148 |

### CC(C)[C@@]12C[C@@H](O)N[C@H]1S[C@@H]([Si](C)(C)C(C)C)N2

| conformer | shape | ΔE (eV) |
| --- | --- | --- |
| 1 | C1-C2-C4-C5 69°; C5-C6-O7-H29 79°; S10-C11-Si12-C13 68°; C11-Si12-C15-C16 -179° | 0.000 |
| 2 | C1-C2-C4-C5 -154°; C5-C6-O7-H29 94°; S10-C11-Si12-C13 -52°; C11-Si12-C15-C16 55° | 0.035 |
| 3 | C1-C2-C4-C5 -154°; C5-C6-O7-H29 93°; S10-C11-Si12-C13 -60°; C11-Si12-C15-C16 53° | 0.039 |
| 4 | C1-C2-C4-C5 -154°; C5-C6-O7-H29 92°; S10-C11-Si12-C13 64°; C11-Si12-C15-C16 76° | 0.072 |